## Bonds broken and formed (calculated, gas phase, 298.15 K, bond dissociation enthalpies in kJ/mol, from a machine-learned potential, ±2 kJ/mol)

C=CC=C(C(=C)C)C(=O)C1CC1 + methane (C) -> acetylcyclopropane (CC(=O)C1CC1) + C=CC=CC(=C)C; broken C-C in C=CC=C(C(=C)C)C(=O)C1CC1 361.1, C-H in methane (C) 438.0; formed C-C in acetylcyclopropane (CC(=O)C1CC1) 356.4, C-H in C=CC=CC(=C)C 439.2; ΔH 799.1 - 795.6 = 3.5 kJ/mol

COc1ccc(CC(=O)CO)cc1 + hydrogen peroxide (OO) -> water (O) + COc1ccc(CC(=O)C(O)O)cc1; broken H-C in COc1ccc(CC(=O)CO)cc1 339.8, O-O in hydrogen peroxide (OO) 209.5; formed H-O in water (O) 496.4, C-O in COc1ccc(CC(=O)C(O)O)cc1 346.0; ΔH 549.3 - 842.4 = -293.1 kJ/mol

C=COCC(=C)c1ccc(C)cc1 + hydrogen sulfide (S) -> Cc1ccc(S)cc1 + C=CCOC=C; broken C-C in C=COCC(=C)c1ccc(C)cc1 479.2, S-H in hydrogen sulfide (S) 380.5; formed C-S in Cc1ccc(S)cc1 367.3, C-H in C=CCOC=C 457.8; ΔH 859.7 - 825.1 = 34.6 kJ/mol